## Conformers (computed, gas phase, atoms numbered as in the SMILES, hydrogens last, ±0.4 kJ/mol)

### CN(C)c1nc(/C=N\O)cc(C(F)(F)F)c1Cl

conformer: shape | energy above the lowest (kJ/mol)
1: C1-N2-C4-N5 12°; N5-C6-C7-N8 0°; C7-N8-O9-H25 1°; C10-C11-C12-F13 5°; hydrogen bond O9-H···N5 1.74 Å | 0.00
2: C1-N2-C4-N5 -121°; N5-C6-C7-N8 179°; C7-N8-O9-H25 -180°; C10-C11-C12-F13 125° | 1.92
3: C1-N2-C4-N5 11°; N5-C6-C7-N8 -12°; C7-N8-O9-H25 -179°; C10-C11-C12-F13 126° | 17.67

### COCNc1cccc(CO)c1

1: C1-O2-C3-N4 64°; O2-C3-N4-C5 83°; C3-N4-C5-C6 -24°; C8-C9-C10-O11 -141°; C9-C10-O11-H24 56° | 0.00
2: C1-O2-C3-N4 64°; O2-C3-N4-C5 82°; C3-N4-C5-C6 -24°; C8-C9-C10-O11 138°; C9-C10-O11-H24 -55° | 0.28
3: C1-O2-C3-N4 62°; O2-C3-N4-C5 60°; C3-N4-C5-C6 -173°; C8-C9-C10-O11 -76°; C9-C10-O11-H24 -49° | 1.83
4: C1-O2-C3-N4 64°; O2-C3-N4-C5 83°; C3-N4-C5-C6 -25°; C8-C9-C10-O11 171°; C9-C10-O11-H24 177° | 4.03
5: C1-O2-C3-N4 -64°; O2-C3-N4-C5 -82°; C3-N4-C5-C6 -157°; C8-C9-C10-O11 24°; C9-C10-O11-H24 -172° | 5.65

### S[C@@H]1CCC[C@@H]1CCCc1cnoc1

1: H15-S1-C2-C3 178°; C5-C6-C7-C8 178°; C6-C7-C8-C9 174°; C7-C8-C9-C10 -68°; C8-C9-C10-C11 -69° | 0.00
2: H15-S1-C2-C3 57°; C5-C6-C7-C8 -179°; C6-C7-C8-C9 -177°; C7-C8-C9-C10 -177°; C8-C9-C10-C11 67° | 1.95
3: H15-S1-C2-C3 180°; C5-C6-C7-C8 64°; C6-C7-C8-C9 -179°; C7-C8-C9-C10 -64°; C8-C9-C10-C11 -70° | 3.13
4: H15-S1-C2-C3 175°; C5-C6-C7-C8 -179°; C6-C7-C8-C9 -60°; C7-C8-C9-C10 -60°; C8-C9-C10-C11 -68° | 3.28
5: H15-S1-C2-C3 177°; C5-C6-C7-C8 -178°; C6-C7-C8-C9 -63°; C7-C8-C9-C10 -177°; C8-C9-C10-C11 -70° | 5.05

### FC(F)(F)O[C@@H]1CCC[C@@H](S)CC[C@H]1Nc1cc[nH]c1

1: F1-C2-O5-C6 56°; C2-O5-C6-C7 -99°; C9-C10-S11-H29 73°; C13-C14-N15-C16 -164°; C14-N15-C16-C17 30° | 0.00
2: F1-C2-O5-C6 -66°; C2-O5-C6-C7 -101°; C9-C10-S11-H29 66°; C13-C14-N15-C16 -71°; C14-N15-C16-C17 -60° | 2.19
3: F1-C2-O5-C6 177°; C2-O5-C6-C7 -100°; C9-C10-S11-H29 -56°; C13-C14-N15-C16 -68°; C14-N15-C16-C17 160° | 2.77
4: F1-C2-O5-C6 -66°; C2-O5-C6-C7 -93°; C9-C10-S11-H29 175°; C13-C14-N15-C16 -66°; C14-N15-C16-C17 -60° | 2.79
5: F1-C2-O5-C6 177°; C2-O5-C6-C7 -99°; C9-C10-S11-H29 75°; C13-C14-N15-C16 -78°; C14-N15-C16-C17 -177° | 5.26